## Conformers of CN[C@@H]1CCC[C@@H]1[C@@H](COC(F)(F)F)c1ncn[nH]1, computed (gas phase, atoms numbered as in the SMILES, hydrogens last, machine-learned potential, ±0.1 kcal/mol)

conformer  shape                                                                                                                              relative energy (kcal/mol)
1          C1-N2-C3-C4 -64°; C6-C7-C8-C9 61°; C7-C8-C9-O10 49°; C8-C9-O10-C11 174°; C9-O10-C11-F12 -61°; hydrogen bond N19-H···N2 2.13 Å      0.00
2          C1-N2-C3-C4 -86°; C6-C7-C8-C9 -179°; C7-C8-C9-O10 71°; C8-C9-O10-C11 -178°; C9-O10-C11-F12 -179°; hydrogen bond N19-H···N2 1.92 Å  0.69
3          C1-N2-C3-C4 -80°; C6-C7-C8-C9 -168°; C7-C8-C9-O10 -49°; C8-C9-O10-C11 -96°; C9-O10-C11-F12 57°; hydrogen bond N19-H···N2 1.96 Å    0.94
4          C1-N2-C3-C4 -96°; C6-C7-C8-C9 51°; C7-C8-C9-O10 59°; C8-C9-O10-C11 -171°; C9-O10-C11-F12 -57°; hydrogen bond N19-H···O10 2.27 Å    1.42
5          C1-N2-C3-C4 57°; C6-C7-C8-C9 55°; C7-C8-C9-O10 60°; C8-C9-O10-C11 -172°; C9-O10-C11-F12 -178°; hydrogen bond N19-H···O10 2.29 Å    2.28